Tautomers, calculated (isolated molecules, 298.15 K, from a machine-learned potential, ±2 kJ/mol)

tautomer A: tautomer B, ΔH (A to B) (kJ/mol), ΔG (A to B) (kJ/mol), B at equilibrium (%)
NC(O)C(=O)NCC(F)(F)F: N=C(O)C(O)NCC(F)(F)F, 60.8, 62.0, <1
NC(O)C(=O)NCC(F)(F)F: NC(O)=C(O)NCC(F)(F)F, 114.0, 113.5, <1
NC(O)C(=O)NCC(F)(F)F: NC(=O)C(O)NCC(F)(F)F, 1.9, 3.1, 22
NC(O)C(=O)NCC(F)(F)F: NC(O)C(O)=NCC(F)(F)F, 49.8, 50.7, <1